## Conformers (computed, gas phase, atoms numbered as in the SMILES, hydrogens last, ±0.1 kcal/mol)

### CN(C)[C@H]1C=C(c2ccccc2)C1

conformer,shape,energy above the lowest (kcal/mol)
1,C1-N2-C4-C5 66°; C5-C6-C7-C8 -180°,0.00
2,C1-N2-C4-C5 -49°; C5-C6-C7-C8 180°,0.28
3,C1-N2-C4-C5 84°; C5-C6-C7-C8 2°,0.83

### COC(=O)C1=C[C@H](B(O)O)C1

conformer,shape,energy above the lowest (kcal/mol)
1,C1-O2-C3-O4 0°; O2-C3-C5-C6 1°; C6-C7-B8-O9 149°; C7-B8-O9-H17 178°; C7-B8-O10-H18 3°,0.00
2,C1-O2-C3-O4 0°; O2-C3-C5-C6 -2°; C6-C7-B8-O9 -4°; C7-B8-O9-H17 -177°; C7-B8-O10-H18 -2°,1.19
3,C1-O2-C3-O4 0°; O2-C3-C5-C6 179°; C6-C7-B8-O9 -117°; C7-B8-O9-H17 0°; C7-B8-O10-H18 180°,1.36
4,C1-O2-C3-O4 0°; O2-C3-C5-C6 -177°; C6-C7-B8-O9 -29°; C7-B8-O9-H17 4°; C7-B8-O10-H18 -2°,2.35
5,C1-O2-C3-O4 0°; O2-C3-C5-C6 0°; C6-C7-B8-O9 -95°; C7-B8-O9-H17 177°; C7-B8-O10-H18 -178°,3.52

### COC(=O)C1=C[C@H](C2CCC2)C1

conformer,shape,energy above the lowest (kcal/mol)
1,C1-O2-C3-O4 0°; O2-C3-C5-C6 1°; C6-C7-C8-C9 77°,0.00
2,C1-O2-C3-O4 0°; O2-C3-C5-C6 0°; C6-C7-C8-C9 -53°,0.21
3,C1-O2-C3-O4 0°; O2-C3-C5-C6 180°; C6-C7-C8-C9 -53°,0.44
4,C1-O2-C3-O4 0°; O2-C3-C5-C6 1°; C6-C7-C8-C9 180°,0.46
5,C1-O2-C3-O4 0°; O2-C3-C5-C6 3°; C6-C7-C8-C9 60°,0.51

### COC(=O)C1=C[C@H](CC(=O)O)C1

conformer,shape,energy above the lowest (kcal/mol)
1,C1-O2-C3-O4 0°; O2-C3-C5-C6 1°; C6-C7-C8-C9 70°; C7-C8-C9-O10 -2°; C8-C9-O11-H20 180°,0.00
2,C1-O2-C3-O4 0°; O2-C3-C5-C6 2°; C6-C7-C8-C9 -172°; C7-C8-C9-O10 -6°; C8-C9-O11-H20 179°,0.31
3,C1-O2-C3-O4 0°; O2-C3-C5-C6 -178°; C6-C7-C8-C9 71°; C7-C8-C9-O10 3°; C8-C9-O11-H20 180°,0.36
4,C1-O2-C3-O4 0°; O2-C3-C5-C6 -178°; C6-C7-C8-C9 -172°; C7-C8-C9-O10 -1°; C8-C9-O11-H20 180°,0.41

### COC(=O)C1=C[C@H](c2ccc(C(F)(F)F)cc2)C1

conformer,shape,energy above the lowest (kcal/mol)
1,C1-O2-C3-O4 0°; O2-C3-C5-C6 -1°; C6-C7-C8-C9 -42°; C10-C11-C12-F13 -163°,0.00
2,C1-O2-C3-O4 0°; O2-C3-C5-C6 3°; C6-C7-C8-C9 147°; C10-C11-C12-F13 51°,0.05
3,C1-O2-C3-O4 0°; O2-C3-C5-C6 -177°; C6-C7-C8-C9 137°; C10-C11-C12-F13 15°,0.21
4,C1-O2-C3-O4 0°; O2-C3-C5-C6 -178°; C6-C7-C8-C9 142°; C10-C11-C12-F13 -41°,0.23

### COC(=O)C1=C[C@H](c2ccc(F)cc2)C1

conformer,shape,energy above the lowest (kcal/mol)
1,C1-O2-C3-O4 0°; O2-C3-C5-C6 -1°; C6-C7-C8-C9 -43°,0.00
2,C1-O2-C3-O4 0°; O2-C3-C5-C6 -177°; C6-C7-C8-C9 147°,0.19